**Computed vibrations (gas phase, harmonic)**

**C[Si](C)(C)[C@@H]1C=C[C@H](CCO)C=C1, C11H20OSi**

Frequencies (harmonic, cm-1): 36, 68, 86, 108, 118, 150, 165, 169, 188, 190, 200, 214, 220, 260, 273, 286, 354, 439, 454, 469, 533, 550, 586, 638, 679, 691, 700, 703, 730, 749, 766, 803, 829, 862, 865, 876, 885, 914, 922, 983, 991, 995, 1006, 1056, 1062, 1116, 1124, 1130, 1187, 1201, 1226, 1238, 1288, 1291, 1299, 1308, 1326, 1375, 1383, 1397, 1416, 1438, 1445, 1458, 1461, 1463, 1470, 1473, 1476, 1480, 1516, 1666, 1717, 2966, 2980, 3016, 3026, 3026, 3026, 3026, 3076, 3099, 3105, 3107, 3109, 3110, 3112, 3117, 3139, 3140, 3160, 3162, 3788
Zero-point energy: 750.5 kJ/mol
Entropy at 298.15 K (vibrations below 60 cm^-1 counted as 60): 523.6 J/(mol K)
Rotational constants (GHz): 1.095, 0.479, 0.439

**C[Si](C)(C)[C@@H]1C=C[C@@H](CCO)C=C1, C11H20OSi**

Frequencies (harmonic, cm-1): 31, 40, 57, 89, 109, 137, 153, 155, 168, 177, 198, 212, 224, 246, 282, 329, 383, 406, 437, 457, 517, 573, 588, 642, 679, 680, 700, 705, 738, 746, 767, 800, 825, 864, 864, 876, 897, 909, 919, 971, 985, 994, 1001, 1052, 1061, 1115, 1124, 1130, 1186, 1197, 1220, 1237, 1285, 1287, 1294, 1307, 1333, 1363, 1382, 1401, 1408, 1435, 1440, 1456, 1461, 1462, 1468, 1472, 1476, 1479, 1513, 1663, 1714, 2968, 3006, 3016, 3026, 3026, 3027, 3028, 3078, 3099, 3107, 3109, 3111, 3112, 3113, 3114, 3144, 3148, 3167, 3169, 3800
Zero-point energy: 749.5 kJ/mol
Entropy at 298.15 K (vibrations below 60 cm^-1 counted as 60): 533.5 J/(mol K)
Rotational constants (GHz): 1.480, 0.370, 0.356

**C[Si](C)(C)[C@@H]1C=C[C@H](CCl)C=C1, C10H17ClSi**

Frequencies (harmonic, cm-1): 38, 42, 96, 114, 122, 153, 159, 171, 178, 195, 203, 213, 245, 268, 293, 344, 471, 498, 560, 584, 625, 678, 680, 700, 702, 732, 747, 767, 774, 810, 818, 864, 865, 877, 918, 937, 994, 998, 1002, 1020, 1079, 1107, 1124, 1184, 1188, 1223, 1276, 1284, 1288, 1294, 1333, 1343, 1376, 1411, 1442, 1457, 1462, 1462, 1468, 1472, 1479, 1488, 1669, 1718, 2990, 3011, 3026, 3026, 3027, 3085, 3107, 3109, 3110, 3112, 3113, 3114, 3148, 3153, 3154, 3169, 3184
Zero-point energy: 638.3 kJ/mol
Entropy at 298.15 K (vibrations below 60 cm^-1 counted as 60): 510.1 J/(mol K)
Rotational constants (GHz): 1.277, 0.378, 0.360

**C[Si](C)(C)[C@@H]1C=C[C@@H](CCl)C=C1, C10H17ClSi**

Frequencies (harmonic, cm-1): 26, 39, 93, 104, 127, 141, 155, 158, 169, 178, 203, 214, 236, 265, 337, 360, 442, 474, 566, 588, 627, 669, 679, 700, 702, 734, 743, 766, 777, 806, 824, 864, 865, 877, 915, 957, 972, 990, 996, 1024, 1087, 1109, 1126, 1183, 1190, 1222, 1269, 1286, 1287, 1294, 1334, 1340, 1358, 1404, 1441, 1456, 1461, 1462, 1468, 1472, 1479, 1488, 1666, 1717, 2984, 3010, 3026, 3027, 3028, 3082, 3108, 3109, 3111, 3112, 3114, 3115, 3146, 3148, 3158, 3169, 3183
Zero-point energy: 637.6 kJ/mol
Entropy at 298.15 K (vibrations below 60 cm^-1 counted as 60): 513.2 J/(mol K)
Rotational constants (GHz): 1.596, 0.328, 0.312